Calculated proton affinities (gas phase, 298.15 K, ±0.5 kcal/mol):

**CC(=O)C(N)C(=O)NCc1ccc([N+](=O)[O-])cc1**

{"ion_formed": "CC(=O)C([NH3+])C(=O)NCc1ccc([N+](=O)[O-])cc1", "atom": "N", "proton_affinity_kcal_per_mol": 217.3}
{"ion_formed": "CC(=O)C(N)C(=[OH+])NCc1ccc([N+](=O)[O-])cc1", "atom": "O", "proton_affinity_kcal_per_mol": 214.2}

**CC(=O)CC(N)C(=O)NCC(=O)O**

{"ion_formed": "CC(=O)CC([NH3+])C(=O)NCC(=O)O", "atom": "N", "proton_affinity_kcal_per_mol": 226.4}
{"ion_formed": "CC(=O)CC(N)C(=[OH+])NCC(=O)O", "atom": "O", "proton_affinity_kcal_per_mol": 222.9}

**CC(=O)CC(N)C(=O)NCCF**

{"ion_formed": "CC(=O)CC([NH3+])C(=O)NCCF", "atom": "N", "proton_affinity_kcal_per_mol": 225.4}
{"ion_formed": "CC(=O)CC(N)C(=[OH+])NCCF", "atom": "O", "proton_affinity_kcal_per_mol": 225.2}

**CC(=O)CC(N)C(=O)NCCN**

{"ion_formed": "CC(=O)CC(N)C(=O)NCC[NH3+]", "atom": "N", "proton_affinity_kcal_per_mol": 242.1}
{"ion_formed": "CC(=O)CC([NH3+])C(=O)NCCN", "atom": "N", "proton_affinity_kcal_per_mol": 232.6}
{"ion_formed": "CC(=O)CC(N)C(=[OH+])NCCN", "atom": "O", "proton_affinity_kcal_per_mol": 231.6}

**CC(=O)CCNC(=O)C(C)N**

{"ion_formed": "CC(=O)CCNC(=[OH+])C(C)N", "atom": "O", "proton_affinity_kcal_per_mol": 230.4}
{"ion_formed": "CC(=O)CCNC(=O)C(C)[NH3+]", "atom": "N", "proton_affinity_kcal_per_mol": 230.3}

**CC(=O)CNC(=O)C(N)C(=O)O**

{"ion_formed": "CC(=O)CNC(=O)C([NH3+])C(=O)O", "atom": "N", "proton_affinity_kcal_per_mol": 218.5}
{"ion_formed": "CC(=O)CNC(=[OH+])C(N)C(=O)O", "atom": "O", "proton_affinity_kcal_per_mol": 211.5}
{"ion_formed": "CC(=[OH+])CNC(=O)C(N)C(=O)O", "atom": "O", "proton_affinity_kcal_per_mol": 206.9}

**CC(=O)CNC(=O)C(N)C(C)(C)C**

{"ion_formed": "CC(=O)CNC(=O)C([NH3+])C(C)(C)C", "atom": "N", "proton_affinity_kcal_per_mol": 228.7}
{"ion_formed": "CC(=O)CNC(=[OH+])C(N)C(C)(C)C", "atom": "O", "proton_affinity_kcal_per_mol": 226.8}

**CC(=O)CNC(=O)C(N)C(C)C**

{"ion_formed": "CC(=O)CNC(=O)C([NH3+])C(C)C", "atom": "N", "proton_affinity_kcal_per_mol": 227.6}
{"ion_formed": "CC(=O)CNC(=[OH+])C(N)C(C)C", "atom": "O", "proton_affinity_kcal_per_mol": 226.0}

**CC(=O)CNC(=O)C(N)C(F)(F)F**

{"ion_formed": "CC(=O)CNC(=O)C([NH3+])C(F)(F)F", "atom": "N", "proton_affinity_kcal_per_mol": 214.0}
{"ion_formed": "CC(=O)CNC(=[OH+])C(N)C(F)(F)F", "atom": "O", "proton_affinity_kcal_per_mol": 213.1}

**CC(=O)CNC(=O)C(N)C(N)=O**

{"ion_formed": "CC(=O)CNC(=O)C([NH3+])C(N)=O", "atom": "N", "proton_affinity_kcal_per_mol": 223.5}
{"ion_formed": "CC(=O)CNC(=O)C(N)C(N)=[OH+]", "atom": "O", "proton_affinity_kcal_per_mol": 220.2}
{"ion_formed": "CC(=O)CNC(=[OH+])C(N)C(N)=O", "atom": "O", "proton_affinity_kcal_per_mol": 219.1}

**CC(=O)CNC(=O)C(N)C1CC1**

{"ion_formed": "CC(=O)CNC(=O)C([NH3+])C1CC1", "atom": "N", "proton_affinity_kcal_per_mol": 228.1}
{"ion_formed": "CC(=O)CNC(=[OH+])C(N)C1CC1", "atom": "O", "proton_affinity_kcal_per_mol": 224.1}

**CC(=O)CNC(=O)C(N)CN**

{"ion_formed": "CC(=O)CNC(=O)C(N)C[NH3+]", "atom": "N", "proton_affinity_kcal_per_mol": 234.4}
{"ion_formed": "CC(=O)CNC(=O)C([NH3+])CN", "atom": "N", "proton_affinity_kcal_per_mol": 229.7}
{"ion_formed": "CC(=O)CNC(=[OH+])C(N)CN", "atom": "O", "proton_affinity_kcal_per_mol": 227.6}